Computed positions (Å), a relaxed molecule. Atoms in the order of the SMILES, hydrogens last

**NCC(=S)CB(O)O**

Positions:
N1 -1.954 -0.171 0.024
C2 -0.966 -1.194 0.400
C3 0.189 -1.088 -0.578
S4 0.028 -1.737 -2.059
C5 1.370 -0.304 -0.134
B6 1.120 1.266 0.063
O7 2.256 2.014 0.176
O8 -0.084 1.867 0.146
H9 -2.729 -0.174 0.675
H10 -2.323 -0.401 -0.891
H11 -0.626 -0.973 1.411
H12 -1.368 -2.207 0.372
H13 2.202 -0.434 -0.824
H14 1.692 -0.669 0.849
H15 2.043 2.940 0.312
H16 -0.854 1.265 0.057

Double bond: C3=S4